## Vibrations (calculated, gas phase, harmonic)

### C[C@@H]1C[C@@H]2OCC[C@H]2N[C@@H]1Cc1cccc2c[nH]cc12, C17H22N2O

Vibrational wavenumbers, cm⁻¹: 13, 44, 63, 85, 98, 131, 173, 188, 210, 230, 252, 276, 286, 297, 358, 378, 406, 446, 453, 485, 525, 544, 555, 565, 576, 592, 608, 643, 651, 656, 691, 698, 733, 768, 786, 809, 833, 848, 866, 875, 902, 908, 913, 946, 956, 962, 974, 983, 1008, 1020, 1045, 1062, 1067, 1086, 1092, 1124, 1141, 1150, 1160, 1165, 1179, 1181, 1191, 1213, 1226, 1233, 1241, 1256, 1264, 1280, 1292, 1297, 1306, 1315, 1335, 1364, 1375, 1382, 1385, 1392, 1394, 1407, 1412, 1420, 1435, 1463, 1480, 1488, 1494, 1501, 1502, 1504, 1505, 1514, 1534, 1572, 1602, 1671, 2949, 2967, 3021, 3028, 3035, 3040, 3042, 3042, 3063, 3084, 3092, 3093, 3101, 3111, 3120, 3164, 3181, 3199, 3270, 3275, 3501, 3678
Zero-point energy: 230.2 kcal/mol
Entropy at 298.15 K (vibrations below 60 cm^-1 counted as 60): 542.7 J/(mol K)
Rotational constants (GHz): 0.629, 0.218, 0.178

### C[C@@H]1C[C@@H]2OCC[C@H]2N[C@H]1Cc1cccc2c[nH]cc12, C17H22N2O

Vibrational wavenumbers, cm⁻¹: 21, 42, 49, 80, 88, 142, 155, 189, 211, 224, 241, 263, 276, 294, 365, 377, 398, 425, 448, 468, 515, 532, 552, 573, 575, 591, 612, 643, 653, 658, 691, 692, 734, 770, 793, 811, 837, 852, 863, 884, 905, 911, 924, 938, 947, 957, 974, 1008, 1018, 1025, 1051, 1065, 1075, 1088, 1108, 1135, 1144, 1154, 1161, 1171, 1178, 1182, 1194, 1206, 1226, 1233, 1241, 1256, 1268, 1289, 1296, 1302, 1308, 1312, 1335, 1359, 1366, 1374, 1385, 1387, 1391, 1407, 1413, 1426, 1437, 1462, 1478, 1483, 1485, 1497, 1501, 1505, 1506, 1513, 1534, 1572, 1601, 1672, 2912, 2926, 2968, 3017, 3026, 3031, 3042, 3044, 3065, 3083, 3093, 3096, 3100, 3122, 3123, 3170, 3182, 3199, 3268, 3274, 3504, 3679
Zero-point energy: 229.9 kcal/mol
Entropy at 298.15 K (vibrations below 60 cm^-1 counted as 60): 546.9 J/(mol K)
Rotational constants (GHz): 0.593, 0.199, 0.178